# Acidities of OCc1c[nH]c2ccccc12, computed (isolated molecules, 298.15 K, machine-learned potential, ±2 kJ/mol)

ion formed: atom, deprotonation enthalpy (kJ/mol)
OCc1c[n-]c2ccccc12: N, 1440
[O-]Cc1c[nH]c2ccccc12: O, 1560